Tautomeric equilibria (computed, isolated molecules, 298.15 K, ±2 kJ/mol)

tautomer A	tautomer B	ΔH (A to B) (kJ/mol)	ΔG (A to B) (kJ/mol)	B at equilibrium (%)
NC(=O)C=C(O)N=CB(O)O	NC(=O)CC(=O)N=CB(O)O	0.2	-3.0	77
N=C(O)CC(=O)N=CB(O)O	NC(=O)CC(=O)N=CB(O)O	-54.7	-56.5	>99
N=C(O)C=C(O)N=CB(O)O	NC(=O)CC(=O)N=CB(O)O	-56.6	-62.2	>99
NC(O)=CC(=O)N=CB(O)O	NC(=O)CC(=O)N=CB(O)O	-15.3	-19.2	>99
NC(=O)C=C(O)N=C[SiH3]	NC(=O)CC(=O)N=C[SiH3]	-2.5	-2.0	69
NC(O)=CC(=O)N=C[SiH3]	NC(=O)CC(=O)N=C[SiH3]	-17.0	-16.6	>99
N=C(O)CC(=O)N=C[SiH3]	NC(=O)CC(=O)N=C[SiH3]	-53.4	-55.2	>99
N=C(O)C=C(O)N=C[SiH3]	NC(=O)CC(=O)N=C[SiH3]	-60.8	-67.6	>99
N=CC(O)N=Cc1cccs1	NCC(=O)N=Cc1cccs1	-45.1	-49.4	>99
NC=C(O)N=Cc1cccs1	NCC(=O)N=Cc1cccs1	-35.1	-38.1	>99